Calculated dissociation curves (gas phase, molecules kept rigid in the shapes that they have in contact, zero with the same shapes far apart, from a machine-learned potential, ±0.004 eV):

COCCl and methanethiol (CS), Cl···S

distance (Å): interaction energy (eV)
3.48: -0.094
3.68: -0.160
3.88: -0.176
4.08: -0.167
4.28: -0.147
4.58: -0.114
4.88: -0.085
5.38: -0.051
5.88: -0.031
6.88: -0.013
7.88: -0.007
9.88: -0.002

O=C(O)OCBr and acetone (CC(C)=O), H···O

1.31: -0.133
1.51: -0.474
1.71: -0.544
1.91: -0.507
2.11: -0.436
2.41: -0.328
2.71: -0.241
3.21: -0.147
3.71: -0.094
4.71: -0.044
5.71: -0.023
7.71: -0.009

O=C/C=C/C=O and ethane (CC), C···C

3.31: -0.026
3.51: -0.067
3.71: -0.076
3.91: -0.071
4.11: -0.061
4.41: -0.045
4.71: -0.032
5.21: -0.018
5.71: -0.010
6.71: -0.004
7.71: -0.002
9.71: 0.000

N=C(N)CBr and dimethyl sulfide (CSC), Br···S

3.74: -0.180
3.94: -0.229
4.14: -0.242
4.34: -0.233
4.54: -0.215
4.84: -0.180
5.14: -0.145
5.64: -0.097
6.14: -0.063
7.14: -0.027
8.14: -0.011
10.14: -0.003

chloroform (ClC(Cl)Cl) and hydrogen peroxide (OO), Cl···H

2.12: -0.049
2.32: -0.178
2.52: -0.205
2.72: -0.191
2.92: -0.162
3.22: -0.118
3.52: -0.084
4.02: -0.047
4.52: -0.027
5.52: -0.010
6.52: -0.005
8.52: -0.001

CC(O)(O)S and 2-pyridone (O=c1cccc[nH]1), H···O

1.35: -0.216
1.55: -0.645
1.75: -0.735
1.95: -0.687
2.15: -0.595
2.45: -0.450
2.75: -0.331
3.25: -0.199
3.75: -0.124
4.75: -0.055
5.75: -0.028
7.75: -0.011